Conformers (computed, gas phase, atoms numbered as in the SMILES, hydrogens last, ±0.4 kJ/mol)

**C[C@@H]1CCCC[C@@H]1[C@@](C)(CS)CN(C)C**

conformer: shape | ΔE (kJ/mol)
- 1: C6-C7-C8-C9 -50°; C7-C8-C10-S11 56°; C8-C10-S11-H34 -78°; C7-C8-C12-N13 -175°; C8-C12-N13-C14 127°; C1 on C2 axial; C8 on C7 equatorial | 0.00
- 2: C6-C7-C8-C9 -170°; C7-C8-C10-S11 -176°; C8-C10-S11-H34 74°; C7-C8-C12-N13 59°; C8-C12-N13-C14 -117°; C1 on C2 axial; C8 on C7 equatorial | 3.00
- 3: C6-C7-C8-C9 -163°; C7-C8-C10-S11 -173°; C8-C10-S11-H34 -85°; C7-C8-C12-N13 -62°; C8-C12-N13-C14 102°; C1 on C2 axial; C8 on C7 equatorial | 8.99
- 4: C6-C7-C8-C9 -44°; C7-C8-C10-S11 -161°; C8-C10-S11-H34 -49°; C7-C8-C12-N13 -175°; C8-C12-N13-C14 -109°; C1 on C2 axial; C8 on C7 equatorial | 10.07
- 5: C6-C7-C8-C9 72°; C7-C8-C10-S11 -162°; C8-C10-S11-H34 -43°; C7-C8-C12-N13 177°; C8-C12-N13-C14 -105°; C1 on C2 axial; C8 on C7 equatorial | 12.88

**C[C@@H]1CCCC[C@@H]1[C@](C)(CS)CN(C)C**

- 1: C6-C7-C8-C9 -46°; C7-C8-C10-S11 -54°; C8-C10-S11-H34 -94°; C7-C8-C12-N13 -178°; C8-C12-N13-C14 -136°; C1 on C2 axial; C8 on C7 equatorial | 0.00
- 2: C6-C7-C8-C9 -170°; C7-C8-C10-S11 57°; C8-C10-S11-H34 146°; C7-C8-C12-N13 -178°; C8-C12-N13-C14 -129°; C1 on C2 axial; C8 on C7 equatorial | 7.08
- 3: C6-C7-C8-C9 -48°; C7-C8-C10-S11 -165°; C8-C10-S11-H34 -51°; C7-C8-C12-N13 -150°; C8-C12-N13-C14 -142°; C1 on C2 axial; C8 on C7 equatorial | 16.20
- 4: C6-C7-C8-C9 -153°; C7-C8-C10-S11 -59°; C8-C10-S11-H34 -74°; C7-C8-C12-N13 -66°; C8-C12-N13-C14 -95°; C1 on C2 axial; C8 on C7 equatorial | 20.71
- 5: C6-C7-C8-C9 -87°; C7-C8-C10-S11 -47°; C8-C10-S11-H34 -64°; C7-C8-C12-N13 177°; C8-C12-N13-C14 114°; C1 on C2 equatorial; C8 on C7 axial | 24.28

**C[C@@H]1CCCC[C@H]1[C@@](C)(CS)CN(C)C**

- 1: C6-C7-C8-C9 81°; C7-C8-C10-S11 55°; C8-C10-S11-H34 89°; C7-C8-C12-N13 -168°; C8-C12-N13-C14 142°; C1 on C2 equatorial; C8 on C7 equatorial | 0.00
- 2: C6-C7-C8-C9 -38°; C7-C8-C10-S11 -176°; C8-C10-S11-H34 -74°; C7-C8-C12-N13 36°; C8-C12-N13-C14 72°; C1 on C2 equatorial; C8 on C7 equatorial | 1.94
- 3: C6-C7-C8-C9 84°; C7-C8-C10-S11 -151°; C8-C10-S11-H34 -54°; C7-C8-C12-N13 -173°; C8-C12-N13-C14 121°; C1 on C2 equatorial; C8 on C7 equatorial | 3.57
- 4: C6-C7-C8-C9 71°; C7-C8-C10-S11 177°; C8-C10-S11-H34 -80°; C7-C8-C12-N13 -76°; C8-C12-N13-C14 85° | 4.70
- 5: C6-C7-C8-C9 -166°; C7-C8-C10-S11 -52°; C8-C10-S11-H34 -167°; C7-C8-C12-N13 74°; C8-C12-N13-C14 -137°; C1 on C2 equatorial; C8 on C7 equatorial | 5.51

**C[C@@H]1CCCC[C@H]1[C@](C)(CS)CN(C)C**

- 1: C6-C7-C8-C9 78°; C7-C8-C10-S11 -61°; C8-C10-S11-H34 65°; C7-C8-C12-N13 -180°; C8-C12-N13-C14 105°; C1 on C2 equatorial; C8 on C7 equatorial | 0.00
- 2: C6-C7-C8-C9 -41°; C7-C8-C10-S11 60°; C8-C10-S11-H34 -78°; C7-C8-C12-N13 -176°; C8-C12-N13-C14 -127°; C1 on C2 equatorial; C8 on C7 equatorial | 4.90
- 3: C6-C7-C8-C9 85°; C7-C8-C10-S11 -177°; C8-C10-S11-H34 75°; C7-C8-C12-N13 87°; C8-C12-N13-C14 -73°; C1 on C2 equatorial; C8 on C7 equatorial | 7.19
- 4: C6-C7-C8-C9 -38°; C7-C8-C10-S11 58°; C8-C10-S11-H34 -81°; C7-C8-C12-N13 -65°; C8-C12-N13-C14 140°; C1 on C2 equatorial; C8 on C7 equatorial | 9.97
- 5: C6-C7-C8-C9 71°; C7-C8-C10-S11 -57°; C8-C10-S11-H34 -82°; C7-C8-C12-N13 165°; C8-C12-N13-C14 87° | 11.19

**C[Si](C)(C)c1nccc(CSc2ccoc2NO)n1**

- 1: C1-Si2-C5-N6 95°; C8-C9-C10-S11 113°; C9-C10-S11-C12 -53°; C10-S11-C12-C13 -85°; O15-C16-N17-O18 61° | 0.00
- 2: C1-Si2-C5-N6 129°; C8-C9-C10-S11 -112°; C9-C10-S11-C12 -118°; C10-S11-C12-C13 -129°; O15-C16-N17-O18 76°; hydrogen bond N17-H···N19 2.01 Å | 4.44
- 3: C1-Si2-C5-N6 152°; C8-C9-C10-S11 97°; C9-C10-S11-C12 -61°; C10-S11-C12-C13 -72°; O15-C16-N17-O18 110° | 10.85
- 4: C1-Si2-C5-N6 136°; C8-C9-C10-S11 72°; C9-C10-S11-C12 54°; C10-S11-C12-C13 -91°; O15-C16-N17-O18 129° | 13.45
- 5: C1-Si2-C5-N6 86°; C8-C9-C10-S11 101°; C9-C10-S11-C12 -40°; C10-S11-C12-C13 94°; O15-C16-N17-O18 -123° | 15.98

**N#C[C@@H](N)C(=O)OCCl**

- 1: C2-C3-N4-H11 -46°; C2-C3-C5-O6 -102°; C3-C5-O7-C8 -178°; C5-O7-C8-Cl9 -85° | 0.00
- 2: C2-C3-N4-H11 178°; C2-C3-C5-O6 -120°; C3-C5-O7-C8 -177°; C5-O7-C8-Cl9 83° | 2.81
- 3: C2-C3-N4-H11 -78°; C2-C3-C5-O6 -144°; C3-C5-O7-C8 174°; C5-O7-C8-Cl9 -83° | 4.21
- 4: C2-C3-N4-H11 73°; C2-C3-C5-O6 -98°; C3-C5-O7-C8 -176°; C5-O7-C8-Cl9 -175° | 6.79
- 5: C2-C3-N4-H11 -179°; C2-C3-C5-O6 -117°; C3-C5-O7-C8 -179°; C5-O7-C8-Cl9 -177° | 9.00

14
N#C[C@@H](N)C(=O)OCCl conformer 1, 0.00 kJ/mol
N -3.0937 0.1053 0.2492
C -2.0669 -0.0796 -0.2500
C -0.7734 -0.2889 -0.9404
N -0.6495 0.3856 -2.2109
C 0.3281 0.2076 -0.0110
O 0.8899 1.2550 -0.1333
O 0.5418 -0.6824 0.9770
C 1.5166 -0.3090 1.9278
Cl 3.1389 -0.7479 1.3735
H -0.6451 -1.3636 -1.0676
H -1.4810 0.2572 -2.7694
H -0.5087 1.3762 -2.0597
H 1.3017 -0.8770 2.8221
H 1.5014 0.7617 2.0927

14
N#C[C@@H](N)C(=O)OCCl conformer 2, 2.81 kJ/mol
N 0.8368 -2.8925 -0.3413
C 0.1917 -2.0468 0.1092
C -0.5959 -0.9518 0.6934
N -0.6124 -1.0633 2.1316
C -0.0551 0.3831 0.1636
O 0.3858 1.2538 0.8542
O -0.1867 0.4436 -1.1765
C 0.3366 1.6034 -1.7889
Cl 2.0797 1.4498 -2.0461
H -1.6140 -1.0500 0.3102
H -1.1251 -0.2836 2.5215
H 0.3306 -0.9976 2.4928
H 0.1688 2.4749 -1.1674
H -0.1408 1.6768 -2.7562

14
N#C[C@@H](N)C(=O)OCCl conformer 3, 4.21 kJ/mol
N 1.2138 0.8536 2.7263
C 1.0659 0.2121 1.7771
C 0.9281 -0.6216 0.5732
N 0.7823 -2.0155 0.9322
C -0.2743 -0.2037 -0.2644
O -0.9605 -0.9788 -0.8638
O -0.4122 1.1328 -0.2837
C -1.4235 1.6257 -1.1352
Cl -0.8407 1.7408 -2.8038
H 1.7961 -0.3979 -0.0625
H 1.6736 -2.4214 1.1752
H 0.3866 -2.5194 0.1495
H -1.6501 2.6243 -0.7889
H -2.2851 0.9690 -1.1310

14
N#C[C@@H](N)C(=O)OCCl conformer 4, 6.79 kJ/mol
N -2.2056 2.1567 0.0738
C -1.3884 1.4822 -0.3898
C -0.3200 0.6702 -1.0159
N 0.6626 1.4307 -1.7531
C 0.3905 -0.0905 0.0982
O 1.4194 0.2624 0.6019
O -0.3045 -1.1784 0.4488
C 0.2649 -1.8949 1.5433
Cl -0.6885 -3.3489 1.7611
H -0.8040 -0.0567 -1.6669
H 1.2607 1.9284 -1.1057
H 0.2141 2.1035 -2.3584
H 0.2101 -1.2951 2.4452
H 1.2888 -2.1695 1.3177